## Calculated geometry (isolated molecules, Å, at the energy minimum)

17
C6H9ClO
H -2.401 -0.245 -3.124
O -1.383 -0.424 -1.391
H -3.402 -0.045 -1.671
H 3.816 0.698 1.179
H -2.853 -1.667 -2.162
H -0.536 -1.131 1.732
H 2.828 1.602 0.013
C -0.445 -0.675 0.757
C 1.700 0.376 1.349
H -2.275 -1.538 0.113
C 0.707 0.155 0.476
Cl 2.954 2.655 2.117
C 2.876 1.221 1.028
C -2.585 -0.611 -2.120
H 1.669 -0.067 2.338
C -1.419 -0.919 -0.130
H 0.751 0.616 -0.504

Structure: CO/C=C\C=C\CCl

18
C6H10O2
H 0.611 -1.236 2.657
C 0.799 -0.480 1.905
C 1.955 0.423 2.186
O 3.164 -0.315 2.357
H -2.013 -0.194 -3.521
H 1.807 0.946 3.130
H 2.074 1.177 1.406
H -3.104 0.695 -2.428
H 0.879 1.239 -0.306
O -1.678 -0.485 -1.495
C 0.018 -0.455 0.811
C -0.697 0.439 -1.363
H -0.600 1.146 -2.179
H 3.264 -0.880 1.588
H -3.261 -1.065 -2.605
C 0.119 0.472 -0.300
C -2.560 -0.238 -2.578
H -0.775 -1.188 0.735

Structure: CO/C=C\C=C/CO